Bond lengths and angles, calculated (gas phase, atoms numbered as in the SMILES, hydrogens last)

CC/C=C/[C@@]1(CCO)C[C@H]2OCN[C@@H]2S1

bond,length (Å)
C1-C2,1.527
C2-C3,1.498
C3=C4,1.336
C4-C5,1.503
C5-C6,1.539
C6-C7,1.525
C7-O8,1.417
C5-C9,1.555
C9-C10,1.505
C10-O11,1.411
O11-C12,1.459
C12-N13,1.466
N13-C14,1.454
C14-S15,1.794
S15-C5,1.900
C14-C10,1.505
C1-H16,1.090
C1-H17,1.089
C1-H18,1.089
C2-H19,1.093
C2-H20,1.091
C3-H21,1.085
C4-H22,1.087
C6-H23,1.092
C6-H24,1.092
C7-H25,1.095
C7-H26,1.088
O8-H27,0.960
C9-H28,1.089
C9-H29,1.089
C10-H30,1.098
C12-H31,1.088
C12-H32,1.088
N13-H33,1.015
C14-H34,1.093

angle,value (degrees)
C1-C2-C3,111.6
C2-C3-C4,123.9
C3-C4-C5,127.5
C4-C5-C6,110.6
C4-C5-C9,114.4
C4-C5-S15,106.2
C6-C5-C9,111.8
C6-C5-S15,106.1
C9-C5-S15,107.1
C5-C6-C7,115.4
C6-C7-O8,113.8
C5-C9-C10,104.1
C9-C10-O11,120.7
C9-C10-C14,105.2

CC/C=C/[C@@]1(CCO)C[C@H]2OCN[C@H]2S1

bond,length (Å)
C1-C2,1.528
C2-C3,1.498
C3=C4,1.334
C4-C5,1.512
C5-C6,1.538
C6-C7,1.523
C7-O8,1.418
C5-C9,1.536
C9-C10,1.513
C10-O11,1.418
O11-C12,1.424
C12-N13,1.444
N13-C14,1.471
C14-S15,1.807
S15-C5,1.834
C14-C10,1.561
C1-H16,1.090
C1-H17,1.090
C1-H18,1.089
C2-H19,1.093
C2-H20,1.091
C3-H21,1.087
C4-H22,1.088
C6-H23,1.092
C6-H24,1.094
C7-H25,1.096
C7-H26,1.088
O8-H27,0.961
C9-H28,1.091
C9-H29,1.091
C10-H30,1.094
C12-H31,1.094
C12-H32,1.086
N13-H33,1.012
C14-H34,1.088

angle,value (degrees)
C1-C2-C3,112.0
C2-C3-C4,124.2
C3-C4-C5,127.8
C4-C5-C6,110.7
C4-C5-C9,111.1
C4-C5-S15,113.6
C6-C5-C9,109.5
C6-C5-S15,109.0
C9-C5-S15,102.7
C5-C6-C7,115.9
C6-C7-O8,113.5
C5-C9-C10,109.5
C9-C10-O11,110.6
C9-C10-C14,109.6

COC(=O)[C@@H]1CCCN[C@@H]2CCC[C@@H](C)[C@@H]21

bond,length (Å)
C1-O2,1.432
O2-C3,1.345
C3=O4,1.208
C3-C5,1.513
C5-C6,1.549
C6-C7,1.531
C7-C8,1.532
C8-N9,1.457
N9-C10,1.464
C10-C11,1.529
C11-C12,1.519
C12-C13,1.521
C13-C14,1.526
C14-C15,1.525
C14-C16,1.540
C16-C5,1.552
C16-C10,1.539
C1-H17,1.083
C1-H18,1.087
C1-H19,1.087
C5-H20,1.090
C6-H21,1.091
C6-H22,1.092
C7-H23,1.093
C7-H24,1.092
C8-H25,1.091
C8-H26,1.093
N9-H27,1.013
C10-H28,1.092
C11-H29,1.095
C11-H30,1.090
C12-H31,1.093
C12-H32,1.091
C13-H33,1.096
C13-H34,1.092
C14-H35,1.092
C15-H36,1.093
C15-H37,1.090
C15-H38,1.090
C16-H39,1.099

angle,value (degrees)
C1-O2-C3,114.6
O2-C3-O4,122.2
O2-C3-C5,110.5
O4-C3-C5,127.2
C3-C5-C6,107.2
C3-C5-C16,115.0
C6-C5-C16,115.2
C5-C6-C7,116.0
C6-C7-C8,116.3
C7-C8-N9,116.8
C8-N9-C10,112.5
N9-C10-C11,111.4
N9-C10-C16,114.4
C11-C10-C16,111.2

COC(=O)[C@@H]1CCCN[C@@H]2CCC[C@@H](C)[C@H]21

bond,length (Å)
C1-O2,1.432
O2-C3,1.347
C3=O4,1.205
C3-C5,1.511
C5-C6,1.538
C6-C7,1.527
C7-C8,1.529
C8-N9,1.454
N9-C10,1.463
C10-C11,1.527
C11-C12,1.521
C12-C13,1.522
C13-C14,1.529
C14-C15,1.531
C14-C16,1.545
C16-C5,1.535
C16-C10,1.538
C1-H17,1.087
C1-H18,1.084
C1-H19,1.087
C5-H20,1.091
C6-H21,1.090
C6-H22,1.093
C7-H23,1.091
C7-H24,1.092
C8-H25,1.099
C8-H26,1.091
N9-H27,1.011
C10-H28,1.101
C11-H29,1.096
C11-H30,1.093
C12-H31,1.091
C12-H32,1.093
C13-H33,1.094
C13-H34,1.092
C14-H35,1.095
C15-H36,1.091
C15-H37,1.089
C15-H38,1.090
C16-H39,1.095

angle,value (degrees)
C1-O2-C3,114.3
O2-C3-O4,122.9
O2-C3-C5,111.8
O4-C3-C5,125.2
C3-C5-C6,107.4
C3-C5-C16,108.5
C6-C5-C16,117.0
C5-C6-C7,111.9
C6-C7-C8,113.9
C7-C8-N9,111.9
C8-N9-C10,116.3
N9-C10-C11,107.6
N9-C10-C16,109.9
C11-C10-C16,110.3

COC(=O)[C@@H]1CCCN[C@@H]2CCC[C@H](C)[C@@H]21

bond,length (Å)
C1-O2,1.430
O2-C3,1.343
C3=O4,1.207
C3-C5,1.511
C5-C6,1.539
C6-C7,1.526
C7-C8,1.522
C8-N9,1.462
N9-C10,1.457
C10-C11,1.526
C11-C12,1.522
C12-C13,1.522
C13-C14,1.525
C14-C15,1.523
C14-C16,1.547
C16-C5,1.551
C16-C10,1.542
C1-H17,1.084
C1-H18,1.087
C1-H19,1.087
C5-H20,1.094
C6-H21,1.094
C6-H22,1.090
C7-H23,1.093
C7-H24,1.089
C8-H25,1.091
C8-H26,1.099
N9-H27,1.010
C10-H28,1.105
C11-H29,1.094
C11-H30,1.088
C12-H31,1.091
C12-H32,1.095
C13-H33,1.090
C13-H34,1.093
C14-H35,1.098
C15-H36,1.090
C15-H37,1.092
C15-H38,1.091
C16-H39,1.095

angle,value (degrees)
C1-O2-C3,114.2
O2-C3-O4,122.1
O2-C3-C5,112.8
O4-C3-C5,124.9
C3-C5-C6,114.5
C3-C5-C16,116.0
C6-C5-C16,111.1
C5-C6-C7,117.5
C6-C7-C8,115.3
C7-C8-N9,110.8
C8-N9-C10,115.4
N9-C10-C11,108.2
N9-C10-C16,110.5
C11-C10-C16,115.3